# Bonds broken and formed, calculated (gas phase, 298.15 K, bond dissociation enthalpies in kcal/mol, ±0.5 kcal/mol)

N#CC(=O)CCl + Cl -> ClCl + CC(=O)C#N: ΔH 21.9 kcal/mol
  broken: Cl-C in N#CC(=O)CCl 72.4, Cl-H in Cl 103.0
  formed: Cl-Cl in ClCl 57.8, C-H in CC(=O)C#N 95.7

C=CC(O)C(=O)OCO + CCl -> C + C=CC(O)C(=O)OC(O)Cl: ΔH -5.2 kcal/mol
  broken: H-C in C=CC(O)C(=O)OCO 98.6, C-Cl in CCl 83.6
  formed: H-C in C 104.7, C-Cl in C=CC(O)C(=O)OC(O)Cl 82.7

c1coc(C2CC2)n1 + O -> OC1CC1 + c1cocn1: ΔH 19.7 kcal/mol
  broken: C-C in c1coc(C2CC2)n1 122.9, O-H in O 118.6
  formed: C-O in OC1CC1 102.7, C-H in c1cocn1 119.1